Conformers (computed, gas phase, atoms numbered as in the SMILES, hydrogens last, from a machine-learned potential, ±0.4 kJ/mol)

OCc1ncccc1-c1cccs1

conformer: shape, relative energy (kJ/mol)
- 1: H14-O1-C2-C3 -17°; O1-C2-C3-N4 16°; C7-C8-C9-C10 139°; hydrogen bond O1-H···N4 1.97 Å, 0.0
- 2: H14-O1-C2-C3 13°; O1-C2-C3-N4 -13°; C7-C8-C9-C10 47°; hydrogen bond O1-H···N4 1.97 Å, 1.8
- 3: H14-O1-C2-C3 61°; O1-C2-C3-N4 -89°; C7-C8-C9-C10 137°, 4.8
- 4: H14-O1-C2-C3 75°; O1-C2-C3-N4 111°; C7-C8-C9-C10 -94°, 16.6

Oc1ccccn1

- 1: H8-O1-C2-C3 -180°, 0.0
- 2: H8-O1-C2-C3 0°, 21.0